## Conformers of COC[C@@H](O)/C=C/P(C)C, calculated (gas phase, atoms numbered as in the SMILES, hydrogens last, ±0.4 kJ/mol)

conformer: shape, ΔE (kJ/mol)
1: C1-O2-C3-C4 -176°; O2-C3-C4-O5 55°; C3-C4-O5-H17 -44°; C3-C4-C6-C7 106°; C6-C7-P8-C9 129°; hydrogen bond O5-H···O2 2.19 Å, 0.0
2: C1-O2-C3-C4 175°; O2-C3-C4-O5 -59°; C3-C4-O5-H17 50°; C3-C4-C6-C7 -129°; C6-C7-P8-C9 133°, 1.2
3: C1-O2-C3-C4 78°; O2-C3-C4-O5 53°; C3-C4-O5-H17 -36°; C3-C4-C6-C7 -116°; C6-C7-P8-C9 130°; hydrogen bond O5-H···O2 2.21 Å, 1.8
4: C1-O2-C3-C4 -99°; O2-C3-C4-O5 -53°; C3-C4-O5-H17 42°; C3-C4-C6-C7 -123°; C6-C7-P8-C9 128°; hydrogen bond O5-H···O2 2.21 Å, 5.7